# Reaction thermochemistry, calculated (gas phase, 298.15 K, ±3 kJ/mol)

| reaction | ΔH (kJ/mol) | Gibbs energy of reaction (kJ/mol) |
| --- | --- | --- |
| N#Cc1cc(O)no1 + O[N+](=O)[O-] → N#Cc1onc(O)c1[N+](=O)[O-] + O | -82.7 | -76.1 |
| NC(=O)c1cc(S)on1 + ClCl → NC(=O)c1noc(S)c1Cl + Cl | -96.4 | -91.2 |
| NCc1cc(Br)no1 + ClCl → NC(Cl)c1cc(Br)no1 + Cl | -128.9 | -124.9 |
| NCc1cc(C=O)no1 + C → C=O + Cc1cc(CN)on1 | 32.6 | 26.1 |
| NCc1cc(C=O)on1 + C → CN + Cc1cc(C=O)on1 | 14.0 | 6.1 |
| NCc1cc(CO)no1 + ClCl → NC(Cl)c1cc(CO)no1 + Cl | -131.9 | -128.4 |
| NCc1cc(O)no1 + ClCl → NC(Cl)c1cc(O)no1 + Cl | -131.0 | -127.6 |